Reaction enthalpies from bond strengths (computed, gas phase, 298.15 K, bond dissociation enthalpies in kJ/mol, from a machine-learned potential, ±2 kJ/mol)

CSC(C)CC(C)(C)C + N (ammonia) -> CC(C)(C)N + CSC(C)C: ΔH 16.6 kJ/mol
  broken: C-C in CSC(C)CC(C)(C)C 347.6, N-H in N (ammonia) 448.6
  formed: C-N in CC(C)(C)N 359.0, C-H in CSC(C)C 420.6

CSc1nonc1NO + N (ammonia) -> CSN + ONc1cnon1: ΔH 61.1 kJ/mol
  broken: S-C in CSc1nonc1NO 395.7, N-H in N (ammonia) 448.6
  formed: S-N in CSN 280.9, C-H in ONc1cnon1 502.3

N#CC(C=O)CC=O + O (water) -> N#CC(O)C=O + CC=O (acetaldehyde): ΔH 58.3 kJ/mol
  broken: C-C in N#CC(C=O)CC=O 296.2, O-H in O (water) 496.4
  formed: C-O in N#CC(O)C=O 335.7, C-H in CC=O (acetaldehyde) 398.6

S=CCC1CO1 + [H][H] (hydrogen) -> CC1CO1 (methyloxirane) + C=S: ΔH -22.9 kJ/mol
  broken: C-C in S=CCC1CO1 343.6, H-H in [H][H] (hydrogen) 435.4
  formed: C-H in CC1CO1 (methyloxirane) 417.1, C-H in C=S 384.8

CC1CCCC(S)C1 + Cl (hydrogen chloride) -> CCl (chloromethane) + SC1CCCCC1 (mercaptocyclohexane): ΔH 40.7 kJ/mol
  broken: C-C in CC1CCCC(S)C1 373.4, Cl-H in Cl (hydrogen chloride) 431.1
  formed: C-Cl in CCl (chloromethane) 349.7, C-H in SC1CCCCC1 (mercaptocyclohexane) 414.1